Effects of one substituent, computed (gas phase, 298.15 K, ±0.5 kcal/mol):

Bond dissociation enthalpy:

substituent	molecule	product	bond dissociation enthalpy (kcal/mol)
aminomethyl	CC(=O)NC(CN)NC(=O)c1ccccc1	CC(=O)NC(CN)NC(=O)c1c[c]ccc1 + [H]	111.0
hydroxymethyl	CC(=O)NC(CO)NC(=O)c1ccccc1	CC(=O)NC(CO)NC(=O)c1c[c]ccc1 + [H]	112.8
fluoro	CC(=O)NC(F)NC(=O)c1ccccc1	CC(=O)NC(F)NC(=O)c1c[c]ccc1 + [H]	112.8
acetyl	CC(=O)NC(NC(=O)c1ccccc1)C(C)=O	CC(=O)NC(NC(=O)c1c[c]ccc1)C(C)=O + [H]	112.9
cyano	CC(=O)NC(C#N)NC(=O)c1ccccc1	CC(=O)NC(C#N)NC(=O)c1c[c]ccc1 + [H]	113.0

substituent	molecule	product	bond dissociation enthalpy (kcal/mol)
nitro	C=CNC(C=C)[N+](=O)[O-]	[CH]=CNC(C=C)[N+](=O)[O-] + [H]	112.6
trifluoromethyl	C=CNC(C=C)C(F)(F)F	[CH]=CNC(C=C)C(F)(F)F + [H]	112.7
carboxy	C=CNC(C=C)C(=O)O	[CH]=CNC(C=C)C(=O)O + [H]	113.1
methoxycarbonyl	C=CNC(C=C)C(=O)OC	[CH]=CNC(C=C)C(=O)OC + [H]	113.1
formyl	C=CNC(C=C)C=O	[CH]=CNC(C=C)C=O + [H]	114.3

Deprotonation enthalpy:

substituent	molecule	product	deprotonation enthalpy (kcal/mol)
trifluoromethyl	CCCNC(=O)C(N)C(F)(F)F	CCCNC(=O)C([NH-])C(F)(F)F	366.7
hydroxy	CCCNC(=O)C(N)O	CCCNC(=O)C([NH-])O	373.7
amino	CCCNC(=O)C(N)N	CCCNC(=O)C([NH-])N	375.6
benzyl	CCCNC(=O)C(N)Cc1ccccc1	CCCNC(=O)C([NH-])Cc1ccccc1	376.1
H	CCCNC(=O)CN	CCCNC(=O)C[NH-]	379.3